Calculated positions (Å) and forces (eV/Å, ±0.009), distorted molecules. Atoms in the order of the SMILES, hydrogens last

CC(C)(C)[C@@H]1C(=O)OC[C@H]1CC(=O)O

Energy above the relaxed shape: 7.521 eV

{"atoms": ["C", "C", "C", "C", "C", "C", "O", "O", "C", "C", "C", "C", "O", "O", "H", "H", "H", "H", "H", "H", "H", "H", "H", "H", "H", "H", "H", "H", "H", "H"],
 "positions": [[1.151, 0.751, 1.959], [-0.11, 0.98, 1.05], [0.185, 2.297, 0.356], [-1.285, 1.541, 2.042], [-0.751, 0.023, 0.387], [-1.069, -1.363, 1.123], [-2.068, -1.409, 1.807], [-0.235, -2.32, 1.019], [0.709, -1.805, 0.116], [0.25, -0.582, -0.763], [-0.285, -1.019, -2.022], [0.534, -1.349, -2.943], [1.788, -1.59, -2.943], [-0.036, -1.684, -4.298], [0.882, -0.179, 2.591], [1.458, 1.584, 2.638], [1.917, 0.336, 1.264], [-0.724, 2.611, -0.361], [0.925, 2.134, -0.454], [0.501, 3.049, 0.81], [-2.134, 1.93, 1.707], [-1.461, 0.76, 2.869], [-0.758, 2.385, 2.777], [-1.643, 0.359, -0.1], [1.74, -1.735, 0.663], [0.935, -2.797, -0.706], [1.051, 0.061, -0.922], [-1.152, -1.6, -1.872], [-0.841, 0.069, -2.444], [0.582, -2.116, -4.711]],
 "forces": [[-1.144, -3.287, -0.197], [1.153, 9.23, 7.822], [-3.732, -6.243, -9.01], [6.342, -1.254, 6.259], [-0.447, -8.131, -6.599], [-4.401, 4.273, 2.348], [0.222, -0.623, -0.276], [1.286, -0.155, -1.085], [5.381, -4.259, -3.798], [-0.294, -1.489, 5.042], [-8.632, 6.985, 4.55], [10.569, -6.123, -11.862], [-4.214, 1.526, 1.282], [-5.762, 4.87, 6.754], [0.571, 1.46, -0.415], [-0.346, -0.636, -1.062], [0.147, 0.913, 0.786], [1.48, -0.439, 1.837], [0.172, -0.062, 0.29], [2.281, 6.088, 4.824], [-3.38, 1.299, -2.052], [-0.277, 0.871, -1.515], [-1.277, -1.662, -2.088], [-0.695, 0.191, 0.0], [-1.984, 0.33, -0.998], [-0.53, 2.787, 2.339], [1.473, 1.029, -0.061], [-0.914, -1.143, -0.373], [1.233, -2.79, 0.58], [5.718, -3.558, -3.321]]}

O/N=C(\COC(F)(F)F)c1ccc(Cl)cc1

Energy above the relaxed shape: 1.215 eV

{"atoms": ["O", "N", "C", "C", "O", "C", "F", "F", "F", "C", "C", "C", "C", "Cl", "C", "C", "H", "H", "H", "H", "H", "H", "H"],
 "positions": [[0.565, 0.051, 3.44], [0.588, 0.8, 2.264], [0.362, 0.185, 1.345], [0.082, -1.378, 1.262], [-1.185, -1.612, 0.619], [-1.444, -2.899, 0.36], [-2.646, -2.982, -0.174], [-0.563, -3.431, -0.501], [-1.409, -3.663, 1.456], [0.335, 0.811, -0.075], [0.459, 0.11, -1.275], [0.494, 0.78, -2.492], [0.393, 2.163, -2.506], [0.426, 3.005, -4.015], [0.258, 2.883, -1.324], [0.226, 2.206, -0.117], [0.765, 0.714, 4.105], [0.869, -1.905, 0.72], [0.043, -1.735, 2.283], [0.529, -0.968, -1.279], [0.592, 0.236, -3.42], [0.172, 3.959, -1.357], [0.116, 2.753, 0.807]],
 "forces": [[0.139, 0.186, 0.823], [2.703, 7.387, 11.236], [-3.398, -9.387, -14.847], [0.184, 0.985, 1.024], [0.208, 0.43, 0.075], [0.068, -0.001, 0.043], [0.005, 0.006, 0.003], [-0.006, 0.009, -0.003], [-0.019, 0.0, -0.017], [0.149, 0.67, 1.459], [0.021, -0.25, 0.41], [-0.031, 0.033, 0.029], [-0.004, 0.028, 0.028], [0.009, 0.005, -0.015], [-0.052, 0.075, -0.038], [0.011, -0.136, -0.231], [-0.015, -0.082, 0.049], [0.048, 0.291, -0.008], [-0.064, -0.283, -0.041], [0.015, -0.003, -0.014], [-0.004, 0.006, 0.032], [0.001, 0.015, -0.022], [0.031, 0.014, 0.026]]}